**Computed tautomeric equilibria (isolated molecules, 298.15 K, machine-learned potential, ±0.02 eV)**

{"tautomer_a": "C=NC(=O)Cc1ccccc1", "tautomer_b": "C=NC(O)=Cc1ccccc1", "delta_h_a_to_b_ev": 0.416, "delta_g_a_to_b_ev": 0.452}
{"tautomer_a": "C=NC(=O)Cc1ccco1", "tautomer_b": "C=NC(O)=Cc1ccco1", "delta_h_a_to_b_ev": 0.204, "delta_g_a_to_b_ev": 0.261}
{"tautomer_a": "C=NC(=O)Cc1cccs1", "tautomer_b": "C=NC(O)=Cc1cccs1", "delta_h_a_to_b_ev": 0.338, "delta_g_a_to_b_ev": 0.377}